**Computed conformers (isolated molecules, atoms numbered as in the SMILES, hydrogens last, ±0.4 kJ/mol)**

**CC(=O)NN1CC[C@@H](Cc2ccccc2)C1**

conformer,shape,relative energy (kJ/mol)
1,C1-C2-N4-N5 -180°; C2-N4-N5-C6 -60°; C7-C8-C9-C10 179°; C8-C9-C10-C11 80°,0.0
2,C1-C2-N4-N5 -178°; C2-N4-N5-C6 -61°; C7-C8-C9-C10 177°; C8-C9-C10-C11 78°,0.1
3,C1-C2-N4-N5 179°; C2-N4-N5-C6 67°; C7-C8-C9-C10 -61°; C8-C9-C10-C11 -77°,0.2
4,C1-C2-N4-N5 -10°; C2-N4-N5-C6 133°; C7-C8-C9-C10 179°; C8-C9-C10-C11 75°,1.0
5,C1-C2-N4-N5 -8°; C2-N4-N5-C6 132°; C7-C8-C9-C10 -65°; C8-C9-C10-C11 -73°,2.1

**CC(=O)NN1CC[C@@H](Cl)C1**

conformer,shape,relative energy (kJ/mol)
1,C1-C2-N4-N5 178°; C2-N4-N5-C6 68°,0.0
2,C1-C2-N4-N5 179°; C2-N4-N5-C6 -59°,4.1
3,C1-C2-N4-N5 0°; C2-N4-N5-C6 121°,6.4
4,C1-C2-N4-N5 5°; C2-N4-N5-C6 -126°,6.7

**CC(=O)NN1CC[C@@H](N(C)C)C1**

conformer,shape,relative energy (kJ/mol)
1,C1-C2-N4-N5 -180°; C2-N4-N5-C6 66°; C7-C8-N9-C10 180°,0.0
2,C1-C2-N4-N5 -2°; C2-N4-N5-C6 124°; C7-C8-N9-C10 -66°,0.4
3,C1-C2-N4-N5 1°; C2-N4-N5-C6 -120°; C7-C8-N9-C10 -56°,3.7
4,C1-C2-N4-N5 177°; C2-N4-N5-C6 -60°; C7-C8-N9-C10 176°,3.9
5,C1-C2-N4-N5 -180°; C2-N4-N5-C6 60°; C7-C8-N9-C10 54°,7.6

**CC(=O)NN1CC[C@@H](N)C1**

conformer,shape,relative energy (kJ/mol)
1,C1-C2-N4-N5 -4°; C2-N4-N5-C6 -116°; C7-C8-N9-H20 63°,0.0
2,C1-C2-N4-N5 178°; C2-N4-N5-C6 69°; C7-C8-N9-H20 66°,0.8
3,C1-C2-N4-N5 -180°; C2-N4-N5-C6 67°; C7-C8-N9-H20 49°,1.1
4,C1-C2-N4-N5 5°; C2-N4-N5-C6 113°; C7-C8-N9-H20 173°,1.3
5,C1-C2-N4-N5 179°; C2-N4-N5-C6 -59°; C7-C8-N9-H20 -60°,5.3

**CC(=O)NN1CC[C@@H](S(C)(=O)=O)C1**

conformer,shape,relative energy (kJ/mol)
1,C1-C2-N4-N5 -180°; C2-N4-N5-C6 61°; C7-C8-S9-C10 63°,0.0
2,C1-C2-N4-N5 -173°; C2-N4-N5-C6 -152°; C7-C8-S9-C10 64°,1.7
3,C1-C2-N4-N5 -10°; C2-N4-N5-C6 -112°; C7-C8-S9-C10 63°,2.6
4,C1-C2-N4-N5 1°; C2-N4-N5-C6 121°; C7-C8-S9-C10 -70°,2.7
5,C1-C2-N4-N5 -175°; C2-N4-N5-C6 50°; C7-C8-S9-C10 -67°,3.7

**CC(=O)NN1CC[C@@H](S)C1**

conformer,shape,relative energy (kJ/mol)
1,C1-C2-N4-N5 -179°; C2-N4-N5-C6 -65°; C7-C8-S9-H20 77°,0.0
2,C1-C2-N4-N5 178°; C2-N4-N5-C6 68°; C7-C8-S9-H20 60°,1.8
3,C1-C2-N4-N5 180°; C2-N4-N5-C6 67°; C7-C8-S9-H20 -173°,2.9
4,C1-C2-N4-N5 178°; C2-N4-N5-C6 -58°; C7-C8-S9-H20 -177°,6.0
5,C1-C2-N4-N5 0°; C2-N4-N5-C6 121°; C7-C8-S9-H20 60°,7.2